Computed electron affinities of radicals (gas phase, 298.15 K, ±0.02 eV):

radical	anion	electron affinity (eV)
[O]CCC=CC(=O)CC(F)(F)F	O=C(C=CCC[O-])CC(F)(F)F	2.603
O=C([CH]C(F)(F)F)C=CCCO	O=C(C=CCCO)[CH-]C(F)(F)F	3.270